Calculated effects of one substituent (gas phase, 298.15 K, machine-learned potential, ±2 kJ/mol)

**Bond dissociation enthalpy**

substituent: molecule | product | bond dissociation enthalpy (kJ/mol)
silyl: CCC(C)(C)[SiH3] | C[CH]C(C)(C)[SiH3] + [H] | 402.3
methyl: CCC(C)(C)C | C[CH]C(C)(C)C + [H] | 414.8
4-methoxyphenyl: CCC(C)(C)c1ccc(OC)cc1 | C[CH]C(C)(C)c1ccc(OC)cc1 + [H] | 413.0
amino: CCC(C)(C)N | C[CH]C(C)(C)N + [H] | 413.8
chloromethyl: CCC(C)(C)CCl | C[CH]C(C)(C)CCl + [H] | 414.8
nitro: CCC(C)(C)[N+](=O)[O-] | C[CH]C(C)(C)[N+](=O)[O-] + [H] | 417.4
vinyl: C=CC(C)(C)CC | C=CC(C)(C)[CH]C + [H] | 414.7
mercapto: CCC(C)(C)S | C[CH]C(C)(C)S + [H] | 407.0
propynyl: CC#CC(C)(C)CC | CC#CC(C)(C)[CH]C + [H] | 417.4
trifluoromethyl: CCC(C)(C)C(F)(F)F | C[CH]C(C)(C)C(F)(F)F + [H] | 414.4
dimethylphosphino: CCC(C)(C)P(C)C | C[CH]C(C)(C)P(C)C + [H] | 401.9
4-pyridyl: CCC(C)(C)c1ccncc1 | C[CH]C(C)(C)c1ccncc1 + [H] | 413.6
2-oxopropyl: CCC(C)(C)CC(C)=O | C[CH]C(C)(C)CC(C)=O + [H] | 413.6
cyclobutyl: CCC(C)(C)C1CCC1 | C[CH]C(C)(C)C1CCC1 + [H] | 414.0
H: CCC(C)C | C[CH]C(C)C + [H] | 413.2
ethynyl: C#CC(C)(C)CC | C#CC(C)(C)[CH]C + [H] | 418.1
isopropyl: CCC(C)(C)C(C)C | C[CH]C(C)(C)C(C)C + [H] | 411.1
chloro: CCC(C)(C)Cl | C[CH]C(C)(C)Cl + [H] | 409.5
cyclopropyl: CCC(C)(C)C1CC1 | C[CH]C(C)(C)C1CC1 + [H] | 415.2
2-hydroxyethyl: CCC(C)(C)CCO | C[CH]C(C)(C)CCO + [H] | 411.8
tert-butyl: CCC(C)(C)C(C)(C)C | C[CH]C(C)(C)C(C)(C)C + [H] | 411.4
allyl: C=CCC(C)(C)CC | C=CCC(C)(C)[CH]C + [H] | 413.4
4-(trifluoromethyl)phenyl: CCC(C)(C)c1ccc(C(F)(F)F)cc1 | C[CH]C(C)(C)c1ccc(C(F)(F)F)cc1 + [H] | 413.1
fluoro: CCC(C)(C)F | C[CH]C(C)(C)F + [H] | 417.2
acetamido: CCC(C)(C)NC(C)=O | C[CH]C(C)(C)NC(C)=O + [H] | 415.0
fluoromethyl: CCC(C)(C)CF | C[CH]C(C)(C)CF + [H] | 414.4
phenoxy: CCC(C)(C)Oc1ccccc1 | C[CH]C(C)(C)Oc1ccccc1 + [H] | 409.5
cyanomethyl: CCC(C)(C)CC#N | C[CH]C(C)(C)CC#N + [H] | 416.6
4-cyanophenyl: CCC(C)(C)c1ccc(C#N)cc1 | C[CH]C(C)(C)c1ccc(C#N)cc1 + [H] | 413.0
methylsulfonyl: CCC(C)(C)S(C)(=O)=O | C[CH]C(C)(C)S(C)(=O)=O + [H] | 403.2
4-methylphenyl: CCC(C)(C)c1ccc(C)cc1 | C[CH]C(C)(C)c1ccc(C)cc1 + [H] | 413.1
hydroxymethyl: CCC(C)(C)CO | C[CH]C(C)(C)CO + [H] | 410.8
benzyl: CCC(C)(C)Cc1ccccc1 | C[CH]C(C)(C)Cc1ccccc1 + [H] | 412.5
methylsulfinyl: CCC(C)(C)S(C)=O | C[CH]C(C)(C)S(C)=O + [H] | 400.9
methoxymethyl: CCC(C)(C)COC | C[CH]C(C)(C)COC + [H] | 415.9
aminomethyl: CCC(C)(C)CN | C[CH]C(C)(C)CN + [H] | 412.1
oxiranyl: CCC(C)(C)C1CO1 | C[CH]C(C)(C)C1CO1 + [H] | 415.1
trimethylsilyl: CCC(C)(C)[Si](C)(C)C | C[CH]C(C)(C)[Si](C)(C)C + [H] | 402.4
4-fluorophenyl: CCC(C)(C)c1ccc(F)cc1 | C[CH]C(C)(C)c1ccc(F)cc1 + [H] | 413.0
hydroxy: CCC(C)(C)O | C[CH]C(C)(C)O + [H] | 413.2

substituent: molecule | product | bond dissociation enthalpy (kJ/mol)
methylsulfonyl: CC(C)c1ccc2c(S(C)(=O)=O)c[nH]c2c1 | CC(C)c1ccc2c(S(C)(=O)=O)[c][nH]c2c1 + [H] | 508.1
methoxy: COc1c[nH]c2cc(C(C)C)ccc12 | COc1[c][nH]c2cc(C(C)C)ccc12 + [H] | 476.6
cyano: CC(C)c1ccc2c(C#N)c[nH]c2c1 | CC(C)c1ccc2c(C#N)[c][nH]c2c1 + [H] | 504.6
phenyl: CC(C)c1ccc2c(-c3ccccc3)c[nH]c2c1 | CC(C)c1ccc2c(-c3ccccc3)[c][nH]c2c1 + [H] | 498.3
isopropyl: CC(C)c1ccc2c(C(C)C)c[nH]c2c1 | CC(C)c1ccc2c(C(C)C)[c][nH]c2c1 + [H] | 496.0
dimethylamino: CC(C)c1ccc2c(N(C)C)c[nH]c2c1 | CC(C)c1ccc2c(N(C)C)[c][nH]c2c1 + [H] | 457.6
carbamoyl: CC(C)c1ccc2c(C(N)=O)c[nH]c2c1 | CC(C)c1ccc2c(C(N)=O)[c][nH]c2c1 + [H] | 495.5
acetoxy: CC(=O)Oc1c[nH]c2cc(C(C)C)ccc12 | CC(=O)Oc1[c][nH]c2cc(C(C)C)ccc12 + [H] | 502.3
carboxy: CC(C)c1ccc2c(C(=O)O)c[nH]c2c1 | CC(C)c1ccc2c(C(=O)O)[c][nH]c2c1 + [H] | 503.4
tert-butyl: CC(C)c1ccc2c(C(C)(C)C)c[nH]c2c1 | CC(C)c1ccc2c(C(C)(C)C)[c][nH]c2c1 + [H] | 496.2
chloro: CC(C)c1ccc2c(Cl)c[nH]c2c1 | CC(C)c1ccc2c(Cl)[c][nH]c2c1 + [H] | 505.6
fluoro: CC(C)c1ccc2c(F)c[nH]c2c1 | CC(C)c1ccc2c(F)[c][nH]c2c1 + [H] | 503.1
amino: CC(C)c1ccc2c(N)c[nH]c2c1 | CC(C)c1ccc2c(N)[c][nH]c2c1 + [H] | 461.0
formyl: CC(C)c1ccc2c(C=O)c[nH]c2c1 | CC(C)c1ccc2c(C=O)[c][nH]c2c1 + [H] | 499.7
acetamido: CC(=O)Nc1c[nH]c2cc(C(C)C)ccc12 | CC(=O)Nc1[c][nH]c2cc(C(C)C)ccc12 + [H] | 485.8
nitro: CC(C)c1ccc2c([N+](=O)[O-])c[nH]c2c1 | CC(C)c1ccc2c([N+](=O)[O-])[c][nH]c2c1 + [H] | 510.0
trifluoromethyl: CC(C)c1ccc2c(C(F)(F)F)c[nH]c2c1 | CC(C)c1ccc2c(C(F)(F)F)[c][nH]c2c1 + [H] | 504.9
aminomethyl: CC(C)c1ccc2c(CN)c[nH]c2c1 | CC(C)c1ccc2c(CN)[c][nH]c2c1 + [H] | 498.2
hydroxymethyl: CC(C)c1ccc2c(CO)c[nH]c2c1 | CC(C)c1ccc2c(CO)[c][nH]c2c1 + [H] | 498.6
bromo: CC(C)c1ccc2c(Br)c[nH]c2c1 | CC(C)c1ccc2c(Br)[c][nH]c2c1 + [H] | 505.1
vinyl: C=Cc1c[nH]c2cc(C(C)C)ccc12 | C=Cc1[c][nH]c2cc(C(C)C)ccc12 + [H] | 499.3
methylthio: CSc1c[nH]c2cc(C(C)C)ccc12 | CSc1[c][nH]c2cc(C(C)C)ccc12 + [H] | 488.5
acetyl: CC(=O)c1c[nH]c2cc(C(C)C)ccc12 | CC(=O)c1[c][nH]c2cc(C(C)C)ccc12 + [H] | 496.7
mercapto: CC(C)c1ccc2c(S)c[nH]c2c1 | CC(C)c1ccc2c(S)[c][nH]c2c1 + [H] | 494.4
methoxycarbonyl: COC(=O)c1c[nH]c2cc(C(C)C)ccc12 | COC(=O)c1[c][nH]c2cc(C(C)C)ccc12 + [H] | 502.7
cyclopropyl: CC(C)c1ccc2c(C3CC3)c[nH]c2c1 | CC(C)c1ccc2c(C3CC3)[c][nH]c2c1 + [H] | 498.5
methyl: Cc1c[nH]c2cc(C(C)C)ccc12 | Cc1[c][nH]c2cc(C(C)C)ccc12 + [H] | 498.3
hydroxy: CC(C)c1ccc2c(O)c[nH]c2c1 | CC(C)c1ccc2c(O)[c][nH]c2c1 + [H] | 468.2
ethynyl: C#Cc1c[nH]c2cc(C(C)C)ccc12 | C#Cc1[c][nH]c2cc(C(C)C)ccc12 + [H] | 502.5
H: CC(C)c1ccc2cc[nH]c2c1 | CC(C)c1ccc2c[c][nH]c2c1 + [H] | 498.3

**Proton affinity**

substituent: molecule | product | proton affinity (kJ/mol)
carboxy: O=C(O)c1ccc2nc(S)[nH]c2c1 | O=C(O)c1ccc2[nH+]c(S)[nH]c2c1 | 927.7
hydroxymethyl: OCc1ccc2nc(S)[nH]c2c1 | OCc1ccc2[nH+]c(S)[nH]c2c1 | 955.7
trifluoromethyl: FC(F)(F)c1ccc2nc(S)[nH]c2c1 | FC(F)(F)c1ccc2[nH+]c(S)[nH]c2c1 | 917.0
formyl: O=Cc1ccc2nc(S)[nH]c2c1 | O=Cc1ccc2[nH+]c(S)[nH]c2c1 | 921.4
isopropyl: CC(C)c1ccc2nc(S)[nH]c2c1 | CC(C)c1ccc2[nH+]c(S)[nH]c2c1 | 956.5
benzyl: Sc1nc2ccc(Cc3ccccc3)cc2[nH]1 | Sc1[nH]c2cc(Cc3ccccc3)ccc2[nH+]1 | 959.7
mercapto: Sc1ccc2nc(S)[nH]c2c1 | Sc1ccc2[nH+]c(S)[nH]c2c1 | 942.1
acetoxy: CC(=O)Oc1ccc2nc(S)[nH]c2c1 | CC(=O)Oc1ccc2[nH+]c(S)[nH]c2c1 | 947.4
nitro: O=[N+]([O-])c1ccc2nc(S)[nH]c2c1 | O=[N+]([O-])c1ccc2[nH+]c(S)[nH]c2c1 | 902.2
hydroxy: Oc1ccc2nc(S)[nH]c2c1 | Oc1ccc2[nH+]c(S)[nH]c2c1 | 949.1
methyl: Cc1ccc2nc(S)[nH]c2c1 | Cc1ccc2[nH+]c(S)[nH]c2c1 | 954.4
amino: Nc1ccc2nc(S)[nH]c2c1 | Nc1ccc2[nH+]c(S)[nH]c2c1 | 966.2
ethyl: CCc1ccc2nc(S)[nH]c2c1 | CCc1ccc2[nH+]c(S)[nH]c2c1 | 955.3
methylsulfonyl: CS(=O)(=O)c1ccc2nc(S)[nH]c2c1 | CS(=O)(=O)c1ccc2[nH+]c(S)[nH]c2c1 | 914.4
cyano: N#Cc1ccc2nc(S)[nH]c2c1 | N#Cc1ccc2[nH+]c(S)[nH]c2c1 | 904.8
acetyl: CC(=O)c1ccc2nc(S)[nH]c2c1 | CC(=O)c1ccc2[nH+]c(S)[nH]c2c1 | 931.2
dimethylamino: CN(C)c1ccc2nc(S)[nH]c2c1 | CN(C)c1ccc2[nH+]c(S)[nH]c2c1 | 978.4
cyclopropyl: Sc1nc2ccc(C3CC3)cc2[nH]1 | Sc1[nH]c2cc(C3CC3)ccc2[nH+]1 | 957.9
tert-butyl: CC(C)(C)c1ccc2nc(S)[nH]c2c1 | CC(C)(C)c1ccc2[nH+]c(S)[nH]c2c1 | 958.8
aminomethyl: NCc1ccc2nc(S)[nH]c2c1 | NCc1ccc2[nH+]c(S)[nH]c2c1 | 960.0
methoxy: COc1ccc2nc(S)[nH]c2c1 | COc1ccc2[nH+]c(S)[nH]c2c1 | 958.1
methylthio: CSc1ccc2nc(S)[nH]c2c1 | CSc1ccc2[nH+]c(S)[nH]c2c1 | 950.6